## Calculated conformers (gas phase, atoms numbered as in the SMILES, hydrogens last, ±0.1 kcal/mol)

### C=C(C)[C@@H]1COC(=O)[C@H]1SC

conformer	shape	energy above the lowest (kcal/mol)
1	C1-C2-C4-C5 19°; C7-C9-S10-C11 -63°	0.00
2	C1-C2-C4-C5 96°; C7-C9-S10-C11 -64°	0.29
3	C1-C2-C4-C5 -104°; C7-C9-S10-C11 -70°	0.98
4	C1-C2-C4-C5 124°; C7-C9-S10-C11 -70°	1.27
5	C1-C2-C4-C5 -106°; C7-C9-S10-C11 52°	1.48

### C=C(C)[C@@H]1COC(=O)[C@@H]1c1ccc(N)cc1

conformer	shape	energy above the lowest (kcal/mol)
1	C1-C2-C4-C5 25°; C7-C9-C10-C11 -35°; C12-C13-N14-H28 156°	0.00
2	C1-C2-C4-C5 25°; C7-C9-C10-C11 150°; C12-C13-N14-H28 158°	0.20
3	C1-C2-C4-C5 -145°; C7-C9-C10-C11 -26°; C12-C13-N14-H28 26°	0.67
4	C1-C2-C4-C5 -9°; C7-C9-C10-C11 94°; C12-C13-N14-H28 -27°	1.53
5	C1-C2-C4-C5 92°; C7-C9-C10-C11 34°; C12-C13-N14-H28 -155°	2.56

### C=C(C)[C@@H]1COC(=O)[C@H]1c1ccc([N+](=O)[O-])cc1

conformer	shape	energy above the lowest (kcal/mol)
1	C1-C2-C4-C5 -125°; C7-C9-C10-C11 -149°; C12-C13-N14-O15 180°	0.00
2	C1-C2-C4-C5 -116°; C7-C9-C10-C11 -138°; C12-C13-N14-O15 0°	0.04
3	C1-C2-C4-C5 120°; C7-C9-C10-C11 -120°; C12-C13-N14-O15 -179°	0.52
4	C1-C2-C4-C5 -123°; C7-C9-C10-C11 -159°; C12-C13-N14-O15 0°	0.81

### C=C[C@@H]1C(=O)OC[C@@H]1C#N

conformer	shape	energy above the lowest (kcal/mol)
1	C1-C2-C3-C4 -3°	0.00
2	C1-C2-C3-C4 -122°	0.71
3	C1-C2-C3-C4 -116°	0.91
4	C1-C2-C3-C4 10°	1.92
5	C1-C2-C3-C4 109°	1.98

### C=C[C@@H]1C(=O)OC[C@H]1C(=O)OC

conformer	shape	energy above the lowest (kcal/mol)
1	C1-C2-C3-C4 133°; C7-C8-C9-O10 56°; C8-C9-O11-C12 -179°	0.00
2	C1-C2-C3-C4 -130°; C7-C8-C9-O10 64°; C8-C9-O11-C12 179°	0.55
3	C1-C2-C3-C4 134°; C7-C8-C9-O10 -116°; C8-C9-O11-C12 180°	0.81
4	C1-C2-C3-C4 6°; C7-C8-C9-O10 116°; C8-C9-O11-C12 179°	1.47
5	C1-C2-C3-C4 132°; C7-C8-C9-O10 -20°; C8-C9-O11-C12 178°	1.71